# Enthalpies of homolysis, calculated (isolated molecules, 298.15 K, from a machine-learned potential, ±0.5 kcal/mol)

## CSCNC(=O)OCOC(C)=O

| bond | radicals formed | enthalpy of homolysis (kcal/mol) |
| --- | --- | --- |
| C-S | methyl radical ([CH3]) + CC(=O)OCOC(=O)NC[S] | 75.3 |
| C-S | C[S] + [CH2]NC(=O)OCOC(C)=O | 68.0 |
| C-N | [CH2]SC + CC(=O)OCOC([NH])=O | 90.8 |
| C-N | CSC[NH] + CC(=O)OCO[C]=O | 102.9 |
| C-O | CSCN[C]=O + CC(=O)OC[O] | 96.7 |
| C-O | CSCNC([O])=O + [CH2]OC(C)=O | 91.1 |
| C-O | [CH2]OC(=O)NCSC + CC([O])=O | 90.3 |
| C-O | CSCNC(=O)OC[O] + acetyl radical (C[C]=O) | 96.3 |
| C-C | CSCNC(=O)OCO[C]=O + methyl radical ([CH3]) | 95.4 |
| C-H | [CH2]SCNC(=O)OCOC(C)=O + hydrogen atom ([H]) | 94.6 |
| C-H | CS[CH]NC(=O)OCOC(C)=O + hydrogen atom ([H]) | 92.4 |
| N-H | CSC[N]C(=O)OCOC(C)=O + hydrogen atom ([H]) | 108.0 |
| C-H | CSCNC(=O)O[CH]OC(C)=O + hydrogen atom ([H]) | 101.3 |
| C-H | [CH2]C(=O)OCOC(=O)NCSC + hydrogen atom ([H]) | 98.5 |

## CCC=CCCCl

| bond | radicals formed | enthalpy of homolysis (kcal/mol) |
| --- | --- | --- |
| C-C | methyl radical ([CH3]) + [CH2]C=CCCCl | 75.1 |
| C-C | ethyl radical ([CH2]C) + [CH]=CCCCl | 100.3 |
| C-C | [CH]=CCC + [CH2]CCl | 101.0 |
| C-C | [CH2]C=CCC + [CH2]Cl | 74.1 |
| C-Cl | [CH2]CC=CCC + chlorine atom ([Cl]) | 85.2 |
| C-H | [CH2]CC=CCCCl + hydrogen atom ([H]) | 101.7 |
| C-H | C[CH]C=CCCCl + hydrogen atom ([H]) | 84.8 |
| C-H | CC[C]=CCCCl + hydrogen atom ([H]) | 108.2 |
| C-H | CCC=[C]CCCl + hydrogen atom ([H]) | 108.8 |
| C-H | CCC=C[CH]CCl + hydrogen atom ([H]) | 85.7 |
| C-H | CCC=CC[CH]Cl + hydrogen atom ([H]) | 97.9 |

## CC(=O)c1ccc2ccc(C)nc2c1

| bond | radicals formed | enthalpy of homolysis (kcal/mol) |
| --- | --- | --- |
| C-C | methyl radical ([CH3]) + Cc1ccc2ccc([C]=O)cc2n1 | 85.4 |
| C-C | acetyl radical (C[C]=O) + Cc1ccc2cc[c]cc2n1 | 98.3 |
| C-C | CC(=O)c1ccc2cc[c]nc2c1 + methyl radical ([CH3]) | 99.5 |
| C-H | [CH2]C(=O)c1ccc2ccc(C)nc2c1 + hydrogen atom ([H]) | 96.6 |
| C-H | CC(=O)c1[c]cc2ccc(C)nc2c1 + hydrogen atom ([H]) | 113.5 |
| C-H | CC(=O)c1c[c]c2ccc(C)nc2c1 + hydrogen atom ([H]) | 112.7 |
| C-H | CC(=O)c1ccc2[c]cc(C)nc2c1 + hydrogen atom ([H]) | 112.5 |
| C-H | CC(=O)c1ccc2c[c]c(C)nc2c1 + hydrogen atom ([H]) | 112.7 |
| C-H | [CH2]c1ccc2ccc(C(C)=O)cc2n1 + hydrogen atom ([H]) | 90.8 |
| C-H | CC(=O)c1[c]c2nc(C)ccc2cc1 + hydrogen atom ([H]) | 114.0 |

## N#Cc1nc(F)c[nH]1

| bond | radicals formed | enthalpy of homolysis (kcal/mol) |
| --- | --- | --- |
| C-C | [C]#N + Fc1c[nH][c]n1 | 134.7 |
| C-F | N#Cc1n[c]c[nH]1 + fluorine atom ([F]) | 129.0 |
| C-H | N#Cc1nc(F)[c][nH]1 + hydrogen atom ([H]) | 123.0 |
| N-H | N#CC1=NC(F)=C[N]1 + hydrogen atom ([H]) | 92.5 |